**Isomers of C13H13F2NO2 (calculated, isolated molecules, 298.15 K, machine-learned potential, ±0.03 eV)**

{"isomer": "C[C@@H](Cc1ccc(C#N)cc1)OC(=O)CC(F)F", "relative_enthalpy_ev": 0.000}
{"isomer": "CCc1cc(CC(F)F)c(O)cc1C(=O)CC#N", "relative_enthalpy_ev": 0.496}
{"isomer": "O=[N+]([O-])c1ccc([C@@H]2CCC=C[C@H]2C(F)F)cc1", "relative_enthalpy_ev": 3.141}